Enthalpies of isomers, computed (gas phase, 298.15 K, ±0.013 eV)

**C15H17F2N3O4**

isomer	ΔH relative to the lowest isomer listed (eV)
O=C([C@H](O)c1cccc2onnc12)[C@@]1(C(F)F)CC[C@@H](CO)CN1	0.000
O=C([C@H](O)c1cccc2onnc12)[C@@]1(C(F)F)CC[C@H](CO)CN1	0.012
O=C([C@H](O)c1cccc2onnc12)[C@]1(C(F)F)CC[C@H](CO)CN1	0.020
O=C([C@H](O)c1cccc2onnc12)[C@]1(C(F)F)CC[C@@H](CO)CN1	0.123

**C15H25NO2**

isomer	ΔH relative to the lowest isomer listed (eV)
C[C@H]1[C@H](Oc2cocc2N)CCC[C@H]1C(C)(C)C	0.000
C[C@H]1[C@@H](Oc2cocc2N)CCC[C@H]1C(C)(C)C	0.001
C[C@@H]1[C@H](Oc2cocc2N)CCC[C@H]1C(C)(C)C	0.066
C[C@H]1[C@H](Oc2cocc2N)CCC[C@@H]1C(C)(C)C	0.083